Computed geometry and vibrations (isolated molecules, Å, at the energy minimum)

N#Cc1ccnc(F)n1, C5H2FN3:

Harmonic vibrations (cm^-1): 137, 149, 198, 380, 441, 475, 476, 592, 595, 700, 748, 801, 864, 987, 1011, 1012, 1114, 1224, 1263, 1350, 1446, 1479, 1606, 1623, 2294, 3199, 3238
Zero-point energy: 42.0 kcal/mol
Entropy at 298.15 K (vibrations below 60 cm^-1 counted as 60): 344.6 J/(mol K)
Rotational constants (GHz): 3.648, 1.263, 0.938

11
N#Cc1ccnc(F)n1
N -1.333 -0.032 -0.343
F -1.549 0.462 -2.498
N -1.508 -0.862 2.986
C 0.879 -0.058 0.571
C -1.084 -0.568 1.951
N 0.541 0.465 -1.731
H 1.535 -0.203 1.414
C -0.496 -0.206 0.684
C -0.742 0.290 -1.474
H 2.407 0.424 -0.873
C 1.351 0.287 -0.688

CC(C)C[C@@H](O)[C@@H](O)c1ccco1, C10H16O3:

Harmonic vibrations (cm^-1): 29, 52, 53, 103, 133, 141, 192, 229, 243, 260, 298, 313, 360, 389, 400, 422, 456, 517, 526, 608, 645, 728, 750, 787, 825, 839, 855, 881, 900, 922, 932, 947, 975, 982, 1025, 1032, 1079, 1100, 1124, 1145, 1170, 1183, 1205, 1228, 1240, 1249, 1265, 1297, 1319, 1356, 1373, 1387, 1407, 1409, 1421, 1423, 1429, 1443, 1479, 1495, 1502, 1512, 1520, 1552, 1645, 3006, 3024, 3026, 3040, 3054, 3073, 3088, 3096, 3102, 3110, 3118, 3259, 3269, 3293, 3770, 3788
Zero-point energy: 157.0 kcal/mol
Entropy at 298.15 K (vibrations below 60 cm^-1 counted as 60): 484.2 J/(mol K)
Rotational constants (GHz): 1.219, 0.498, 0.416

29
CC(C)C[C@@H](O)[C@@H](O)c1ccco1
H -1.862 3.484 -2.796
C -0.273 2.835 -1.330
O 2.802 1.161 -1.017
O 1.386 -1.185 -0.936
H -2.678 -1.389 1.013
C 0.474 1.704 -1.334
H 0.735 -0.998 -1.621
C -0.845 1.591 -3.086
C 1.521 1.171 -0.414
C -0.547 -1.699 1.293
H -0.263 0.423 1.524
H 0.089 -3.078 2.831
H 2.872 0.312 -1.469
H -2.281 -2.672 2.159
C 1.192 -0.233 0.107
H 1.424 -2.252 2.039
H -0.212 3.626 -0.604
O 0.132 0.925 -2.407
C 0.406 -2.127 2.402
H 0.418 -1.387 3.206
H -0.935 -0.045 -0.026
C -1.133 2.762 -2.474
H -2.093 -0.982 2.626
H -0.471 -2.424 0.479
C -0.191 -0.325 0.727
C -1.984 -1.687 1.799
H -1.215 1.107 -3.971
H 1.573 1.856 0.434
H 1.956 -0.477 0.845

CC(C)C[C@@H](O)[C@H](O)c1ccco1, C10H16O3:

Harmonic vibrations (cm^-1): 31, 38, 55, 98, 102, 141, 193, 229, 240, 258, 303, 323, 335, 381, 398, 421, 460, 471, 509, 602, 608, 707, 751, 785, 825, 836, 864, 882, 898, 932, 936, 969, 974, 1004, 1030, 1032, 1093, 1102, 1120, 1146, 1181, 1183, 1204, 1225, 1233, 1265, 1274, 1300, 1316, 1328, 1376, 1383, 1397, 1409, 1418, 1420, 1422, 1450, 1476, 1494, 1501, 1511, 1519, 1551, 1650, 2994, 3015, 3023, 3026, 3052, 3068, 3090, 3094, 3102, 3108, 3116, 3260, 3271, 3293, 3792, 3814
Zero-point energy: 156.8 kcal/mol
Entropy at 298.15 K (vibrations below 60 cm^-1 counted as 60): 488.4 J/(mol K)
Rotational constants (GHz): 1.113, 0.499, 0.409

29
CC(C)C[C@@H](O)[C@H](O)c1ccco1
C -1.108 -0.033 -0.485
H 1.620 2.815 0.947
C 0.765 3.236 0.414
H -0.361 -0.885 -2.301
C -0.684 -1.240 -1.322
H -0.052 1.451 2.392
C 1.290 -3.211 0.907
H -2.791 -0.103 -1.410
H 0.841 0.508 0.196
H -1.961 -2.610 -0.785
H 0.364 1.248 -1.330
O 0.154 -2.574 0.507
C -0.846 1.956 1.838
H 2.181 -1.953 -1.979
H 1.085 3.473 -0.600
H -1.084 2.880 2.364
H 3.267 -3.456 0.049
H 0.489 4.167 0.909
C 0.426 -2.008 -0.707
H -1.415 -0.406 0.500
H -1.733 1.325 1.863
H -1.236 2.700 -0.127
O -2.201 0.602 -1.124
C 1.704 -2.275 -1.071
H 1.235 -3.718 1.852
O -1.828 -2.063 -1.565
C -0.399 2.252 0.412
C 2.270 -3.059 -0.013
C 0.007 0.981 -0.331

c1nsc2c1CNCC2, C6H8N2S:

Harmonic vibrations (cm^-1): 116, 179, 287, 315, 337, 428, 480, 518, 596, 620, 660, 747, 801, 815, 897, 902, 926, 1001, 1020, 1068, 1093, 1166, 1184, 1216, 1242, 1244, 1292, 1320, 1363, 1378, 1428, 1469, 1480, 1486, 1504, 1512, 1603, 2946, 2952, 3050, 3076, 3095, 3102, 3191, 3548
Zero-point energy: 86.7 kcal/mol
Entropy at 298.15 K (vibrations below 60 cm^-1 counted as 60): 353.4 J/(mol K)
Rotational constants (GHz): 2.996, 1.216, 0.893

17
c1nsc2c1CNCC2
H 1.560 -1.690 -0.570
H -0.485 -2.741 0.164
H 0.055 3.218 0.431
H 0.449 -1.604 -1.938
N -0.371 -0.990 1.280
H -1.742 0.622 0.988
S 1.554 1.259 -1.980
C 0.136 1.026 0.070
N 1.151 2.671 -1.231
C -0.517 -1.666 -0.005
C 0.408 2.396 -0.177
H -0.424 0.913 2.128
C -0.676 0.435 1.181
H -1.473 -1.427 -0.493
C 0.627 -1.248 -0.923
C 0.727 0.244 -0.887
H -0.979 -1.417 1.964